Calculated vibrations (isolated molecules, harmonic)

Cc1ccc([C@@H]2C=C[C@H](C3CCC3)C=C2)cc1, C17H20

Harmonic vibrations (cm^-1): 19, 21, 28, 61, 80, 101, 141, 156, 192, 243, 249, 333, 346, 372, 379, 413, 429, 471, 552, 559, 573, 580, 646, 651, 707, 729, 752, 790, 799, 820, 831, 851, 876, 902, 912, 922, 938, 959, 960, 973, 983, 997, 1000, 1005, 1008, 1010, 1040, 1064, 1065, 1115, 1121, 1128, 1158, 1186, 1200, 1202, 1217, 1222, 1229, 1241, 1257, 1262, 1262, 1270, 1291, 1298, 1329, 1345, 1354, 1366, 1375, 1409, 1417, 1439, 1448, 1482, 1490, 1497, 1502, 1517, 1551, 1623, 1663, 1682, 1729, 2971, 3001, 3038, 3039, 3046, 3051, 3068, 3104, 3112, 3115, 3126, 3131, 3146, 3146, 3162, 3164, 3168, 3170, 3179, 3181
Zero-point energy: 846.2 kJ/mol
Entropy at 298.15 K (vibrations below 60 cm^-1 counted as 60): 527.0 J/(mol K)
Rotational constants (GHz): 1.012, 0.223, 0.202

Cc1ccc([C@@H]2C=C[C@@H](C3CCC3)C=C2)cc1, C17H20

Harmonic vibrations (cm^-1): 19, 21, 29, 55, 75, 93, 128, 151, 200, 213, 294, 327, 338, 379, 396, 413, 426, 464, 534, 544, 579, 599, 648, 653, 703, 728, 757, 790, 800, 821, 831, 852, 876, 897, 912, 924, 938, 958, 961, 973, 984, 991, 1001, 1004, 1010, 1011, 1040, 1063, 1065, 1114, 1123, 1128, 1158, 1184, 1200, 1201, 1217, 1222, 1228, 1241, 1257, 1263, 1263, 1269, 1292, 1298, 1329, 1340, 1354, 1366, 1374, 1409, 1417, 1439, 1448, 1482, 1490, 1497, 1502, 1517, 1551, 1623, 1663, 1680, 1727, 2972, 2997, 3037, 3044, 3045, 3053, 3068, 3104, 3112, 3115, 3126, 3130, 3146, 3147, 3162, 3165, 3168, 3170, 3179, 3182
Zero-point energy: 846.1 kJ/mol
Entropy at 298.15 K (vibrations below 60 cm^-1 counted as 60): 528.1 J/(mol K)
Rotational constants (GHz): 1.831, 0.175, 0.175

Cc1ccc([C@@H]2C=C[C@@H](CO)C=C2)cc1, C14H16O

Harmonic vibrations (cm^-1): 20, 25, 28, 60, 95, 126, 179, 212, 271, 285, 324, 352, 374, 382, 413, 444, 520, 537, 544, 580, 649, 662, 728, 738, 758, 805, 830, 851, 859, 885, 922, 930, 949, 961, 984, 993, 1001, 1010, 1019, 1040, 1052, 1065, 1117, 1124, 1128, 1183, 1200, 1208, 1219, 1222, 1241, 1260, 1277, 1329, 1344, 1354, 1363, 1385, 1415, 1417, 1426, 1442, 1450, 1497, 1502, 1517, 1551, 1624, 1663, 1682, 1730, 2990, 3004, 3006, 3038, 3093, 3104, 3127, 3142, 3151, 3163, 3166, 3168, 3174, 3180, 3183, 3798
Zero-point energy: 692.7 kJ/mol
Entropy at 298.15 K (vibrations below 60 cm^-1 counted as 60): 496.0 J/(mol K)
Rotational constants (GHz): 2.023, 0.266, 0.258

Cc1ccc([C@@H]2C=C[C@H](Cl)C=C2)cc1, C13H13Cl

Harmonic vibrations (cm^-1): 28, 31, 36, 77, 124, 179, 238, 252, 269, 348, 362, 414, 419, 455, 549, 552, 564, 575, 650, 664, 730, 760, 791, 820, 832, 855, 877, 902, 928, 961, 989, 989, 997, 1001, 1010, 1025, 1040, 1065, 1122, 1131, 1186, 1203, 1214, 1217, 1232, 1240, 1256, 1329, 1352, 1353, 1378, 1416, 1418, 1439, 1447, 1497, 1502, 1552, 1624, 1662, 1683, 1727, 3014, 3038, 3089, 3105, 3127, 3163, 3164, 3165, 3166, 3179, 3182, 3189, 3191
Zero-point energy: 582.1 kJ/mol
Entropy at 298.15 K (vibrations below 60 cm^-1 counted as 60): 471.7 J/(mol K)
Rotational constants (GHz): 1.299, 0.329, 0.291

Cc1ccc([C@@H]2C=C[C@@H](Cl)C=C2)cc1, C13H13Cl

Harmonic vibrations (cm^-1): 20, 26, 29, 66, 110, 159, 222, 252, 317, 350, 367, 412, 415, 441, 516, 543, 577, 611, 651, 655, 729, 763, 794, 821, 832, 852, 875, 902, 934, 960, 984, 986, 990, 1002, 1010, 1027, 1041, 1065, 1125, 1129, 1185, 1201, 1215, 1219, 1232, 1242, 1261, 1328, 1343, 1353, 1375, 1414, 1418, 1438, 1447, 1497, 1502, 1552, 1624, 1663, 1681, 1725, 3004, 3039, 3082, 3106, 3128, 3165, 3165, 3166, 3166, 3181, 3183, 3190, 3191
Zero-point energy: 581.6 kJ/mol
Entropy at 298.15 K (vibrations below 60 cm^-1 counted as 60): 474.0 J/(mol K)
Rotational constants (GHz): 2.241, 0.249, 0.244

Cc1ccc([C@@H]2C=C[C@H](N(C)C)C=C2)cc1, C15H19N

Harmonic vibrations (cm^-1): 18, 22, 36, 66, 100, 113, 186, 208, 239, 252, 256, 261, 339, 345, 372, 390, 398, 414, 475, 495, 550, 567, 581, 614, 650, 707, 730, 746, 803, 831, 853, 867, 888, 921, 928, 960, 977, 986, 998, 1005, 1009, 1026, 1041, 1064, 1065, 1074, 1116, 1122, 1128, 1183, 1190, 1201, 1209, 1221, 1223, 1239, 1264, 1304, 1330, 1337, 1353, 1357, 1373, 1405, 1418, 1438, 1441, 1448, 1468, 1490, 1494, 1502, 1504, 1510, 1523, 1552, 1624, 1664, 1681, 1727, 2950, 2955, 2996, 2998, 3039, 3069, 3076, 3104, 3117, 3123, 3125, 3148, 3155, 3163, 3164, 3170, 3177, 3180, 3183
Zero-point energy: 797.6 kJ/mol
Entropy at 298.15 K (vibrations below 60 cm^-1 counted as 60): 518.8 J/(mol K)
Rotational constants (GHz): 1.281, 0.264, 0.241